Reaction enthalpies from bond strengths (computed, isolated molecules, 298.15 K, bond dissociation enthalpies in kcal/mol, ±0.5 kcal/mol):

C#Cc1cn[nH]c1[N+](=O)[O-] + ClCl -> Cl + C#Cc1c(Cl)n[nH]c1[N+](=O)[O-]; broken H-C in C#Cc1cn[nH]c1[N+](=O)[O-] 119.2, Cl-Cl in ClCl 57.8; formed H-Cl in Cl 103.0, C-Cl in C#Cc1c(Cl)n[nH]c1[N+](=O)[O-] 100.0; ΔH 177.0 - 203.0 = -26.0 kcal/mol

NCCNC(=O)OCC=O + N -> NCC=O + NCCNC(=O)O; broken C-O in NCCNC(=O)OCC=O 78.9, N-H in N 107.2; formed C-N in NCC=O 79.3, O-H in NCCNC(=O)O 109.6; ΔH 186.1 - 188.9 = -2.8 kcal/mol

COC(=O)C1CCCC1N[N+](=O)[O-] + Cl -> COC(=O)C1CCCC1Cl + N[N+](=O)[O-]; broken C-N in COC(=O)C1CCCC1N[N+](=O)[O-] 90.1, Cl-H in Cl 103.0; formed C-Cl in COC(=O)C1CCCC1Cl 82.5, N-H in N[N+](=O)[O-] 106.0; ΔH 193.1 - 188.5 = 4.6 kcal/mol